## Computed bonds broken and formed (isolated molecules, 298.15 K, bond dissociation enthalpies in kcal/mol, machine-learned potential, ±0.5 kcal/mol)

OCC1COC(F)C1 + hydrogen, [H][H] -> CC1COC(F)C1 + water, O
Broken: C-O in OCC1COC(F)C1 94.1, H-H in hydrogen, [H][H] 104.1
Formed: C-H in CC1COC(F)C1 101.5, O-H in water, O 118.6
ΔH = 198.2 - 220.1 = -21.9 kcal/mol

SC1COC(Cl)C1 + ammonia, N -> NC1CC(S)CO1 + hydrogen chloride, Cl
Broken: C-Cl in SC1COC(Cl)C1 82.8, N-H in ammonia, N 107.2
Formed: C-N in NC1CC(S)CO1 87.6, Cl-H in hydrogen chloride, Cl 103.0
ΔH = 190.0 - 190.6 = -0.6 kcal/mol

SC1COC(S)C1 + chloromethane, CCl -> CSC1COC(S)C1 + hydrogen chloride, Cl
Broken: S-H in SC1COC(S)C1 87.9, C-Cl in chloromethane, CCl 83.6
Formed: S-C in CSC1COC(S)C1 74.2, H-Cl in hydrogen chloride, Cl 103.0
ΔH = 171.5 - 177.2 = -5.7 kcal/mol